**Computed tautomers (isolated molecules, 298.15 K, ±0.7 to 1.7 kJ/mol)**

| tautomer A | tautomer B | ΔH (A to B) (kJ/mol) | ΔG (A to B) (kJ/mol) |
| --- | --- | --- | --- |
| C#CCC=CC(=N)O | C#CCC=CC(N)=O | -46 | -51 |
| C#CCCC=N | C#CCC=CN | 5 | 6 |
| C#CCC=C=[N+]([O-])O | C#CCC=C[N+](=O)[O-] | -165 | -161 |
| C=C(C)CC=N | C=C(C)C=CN | -11 | -8 |
| CC=CC=CC(=O)O | C=CC=CCC(=O)O | 15 | 14 |
| C=CC=CC=C(O)O | C=CC=CCC(=O)O | -81 | -81 |
| C=CCC=N | C=CC=CN | -15 | -13 |
| C=CCC=NC(C)=O | C=CC=CNC(C)=O | -49 | -48 |
| C=CC=CN=C(C)O | C=CC=CNC(C)=O | -48 | -49 |
| C=CCC=NC(=C)O | C=CC=CNC(C)=O | -112 | -114 |
| C=C(O)N=CC=CC | C=CC=CNC(C)=O | -82 | -85 |
| C=CCC=CC(=N)O | C=CCC=CC(N)=O | -45 | -48 |
| C=CCC=CC=C(O)O | C=CCC=CCC(=O)O | -86 | -85 |
| CC=N | C=CN | 11 | 11 |
| CC=S | C=CS | 5 | 5 |
| C=C=[N+]([O-])O | C=C[N+](=O)[O-] | -160 | -157 |